Bond dissociation enthalpies of COCCCCOC (calculated, isolated molecules, 298.15 K, machine-learned potential, ±0.02 eV)

bond: radicals formed; bond dissociation enthalpy (eV)
C-O: methyl radical ([CH3]) + COCCCC[O]; 3.616
C-O: methoxy radical (C[O]) + [CH2]CCCOC; 3.732
C-C: [CH2]OC + [CH2]CCOC; 3.765
C-C: [CH2]COC + [CH2]COC; 3.941
C-H: CO[CH]CCCOC + hydrogen atom ([H]); 4.117
C-H: [CH2]OCCCCOC + hydrogen atom ([H]); 4.162
C-H: COC[CH]CCOC + hydrogen atom ([H]); 4.346